Calculated geometry (isolated molecules, Å, at the energy minimum)

N#Cc1nc([C@@H](N)CO)co1, C6H7N3O2:

Rotational constants (GHz): 3.104, 0.600, 0.533

18
N#Cc1nc([C@@H](N)CO)co1 C6H7N3O2
N 0.242 -3.796 -3.334
C 0.151 -3.023 -2.478
C 0.037 -2.073 -1.423
N 0.605 -0.913 -1.347
C 0.174 -0.405 -0.129
C 0.611 0.949 0.322
N -0.020 1.952 -0.545
C 0.187 1.243 1.753
O -1.218 1.230 1.882
C -0.651 -1.312 0.450
O -0.741 -2.398 -0.371
H 1.705 0.974 0.268
H 0.476 2.831 -0.478
H 0.033 1.656 -1.512
H 0.587 0.492 2.432
H 0.597 2.216 2.045
H -1.549 1.706 1.110
H -1.226 -1.330 1.355

N#Cc1nc([C@@H](O)[C@H]2CN[C@H](NO)NC2)sc1F, C9H12FN5O2S:

Rotational constants (GHz): 0.807, 0.174, 0.169

30
N#Cc1nc([C@@H](O)[C@H]2CN[C@H](NO)NC2)sc1F C9H12FN5O2S
N 1.131 2.726 -5.563
C 1.309 2.539 -4.434
C 1.532 2.334 -3.041
N 1.415 1.084 -2.469
C 1.658 1.143 -1.198
C 1.632 -0.027 -0.250
O 1.853 0.453 1.059
C 0.328 -0.817 -0.384
C 0.417 -2.117 0.452
N -0.838 -2.449 1.122
C -1.249 -1.406 2.034
N -2.702 -1.525 2.117
O -3.118 -0.666 3.190
N -0.850 -0.078 1.573
C -0.870 0.001 0.109
S 2.047 2.712 -0.562
C 1.866 3.317 -2.158
F 2.036 4.595 -2.435
H 2.468 -0.682 -0.516
H 1.004 0.380 1.537
H 0.196 -1.047 -1.442
H 1.183 -2.011 1.220
H 0.704 -2.958 -0.177
H -1.568 -2.554 0.425
H -0.793 -1.562 3.016
H -2.893 -2.463 2.463
H -3.868 -0.202 2.810
H -1.450 0.610 2.010
H -1.802 -0.377 -0.319
H -0.776 1.045 -0.189